## Bond lengths and angles of C1C[C@@H](/N=N/[C@H]2CC[C@H]3CCSC[C@H]3N2)CN1 (calculated, gas phase, atoms numbered as in the SMILES, hydrogens last)

| bond | length (Å) |
| --- | --- |
| C1-C2 | 1.531 |
| C2-C3 | 1.535 |
| C3-N4 | 1.465 |
| N4=N5 | 1.238 |
| N5-C6 | 1.466 |
| C6-C7 | 1.522 |
| C7-C8 | 1.524 |
| C8-C9 | 1.529 |
| C9-C10 | 1.526 |
| C10-C11 | 1.534 |
| C11-S12 | 1.823 |
| S12-C13 | 1.801 |
| C13-C14 | 1.533 |
| C14-N15 | 1.463 |
| C3-C16 | 1.552 |
| C16-N17 | 1.465 |
| N17-C1 | 1.464 |
| N15-C6 | 1.451 |
| C14-C9 | 1.542 |

| angle | value (degrees) |
| --- | --- |
| C2-C1-N17 | 105.4 |
| C1-C2-C3 | 103.5 |
| C2-C3-N4 | 108.9 |
| C2-C3-C16 | 103.9 |
| N4-C3-C16 | 108.7 |
| C3-N4-N5 | 113.2 |
| N4-N5-C6 | 112.6 |
| N5-C6-C7 | 108.8 |
| N5-C6-N15 | 106.2 |
| C7-C6-N15 | 112.8 |
| C6-C7-C8 | 108.7 |
| C7-C8-C9 | 112.9 |
| C8-C9-C10 | 114.4 |
| C8-C9-C14 | 110.8 |